Proton affinities of FC(F)c1cnon1, calculated (isolated molecules, 298.15 K, machine-learned potential, ±1.9 kJ/mol)

ion formed: atom; proton affinity (kJ/mol)
- FC(F)c1c[nH+]on1: N; 749.0
- FC(F)c1cno[nH+]1: N; 745.7